Conformers, computed (gas phase, atoms numbered as in the SMILES, hydrogens last, from a machine-learned potential, ±0.4 kJ/mol)

**Nc1ccc([C@@H](O)[C@H](O)CS)cc1**

conformer: shape | ΔE (kJ/mol)
- 1: H14-N1-C2-C3 157°; C4-C5-C6-O7 138°; C5-C6-O7-H19 -61°; C5-C6-C8-O9 -178°; C6-C8-O9-H21 44°; hydrogen bond O9-H···O7 2.16 Å | 0.00
- 2: H14-N1-C2-C3 -27°; C4-C5-C6-O7 136°; C5-C6-O7-H19 162°; C5-C6-C8-O9 -172°; C6-C8-O9-H21 -83°; hydrogen bond O7-H···O9 2.14 Å | 2.20
- 3: H14-N1-C2-C3 -157°; C4-C5-C6-O7 133°; C5-C6-O7-H19 -56°; C5-C6-C8-O9 -178°; C6-C8-O9-H21 48°; hydrogen bond O9-H···O7 2.17 Å | 3.68
- 4: H14-N1-C2-C3 27°; C4-C5-C6-O7 139°; C5-C6-O7-H19 161°; C5-C6-C8-O9 -173°; C6-C8-O9-H21 -75°; hydrogen bond O7-H···O9 2.16 Å | 5.82
- 5: H14-N1-C2-C3 158°; C4-C5-C6-O7 161°; C5-C6-O7-H19 -58°; C5-C6-C8-O9 70°; C6-C8-O9-H21 -96° | 8.36

**C=CC(O)(O)CB(O)O**

- 1: C1-C2-C3-O4 123°; C2-C3-O4-H13 -58°; C2-C3-O5-H14 -172°; C2-C3-C6-B7 -62°; C3-C6-B7-O8 149°; hydrogen bond O9-H···O4 1.94 Å | 0.00
- 2: C1-C2-C3-O4 -135°; C2-C3-O4-H13 -171°; C2-C3-O5-H14 -60°; C2-C3-C6-B7 -68°; C3-C6-B7-O8 147°; hydrogen bond O9-H···O5 1.94 Å | 0.41
- 3: C1-C2-C3-O4 125°; C2-C3-O4-H13 -62°; C2-C3-O5-H14 -170°; C2-C3-C6-B7 -173°; C3-C6-B7-O8 127°; hydrogen bond O5-H···O9 1.99 Å | 4.52
- 4: C1-C2-C3-O4 20°; C2-C3-O4-H13 52°; C2-C3-O5-H14 -174°; C2-C3-C6-B7 -65°; C3-C6-B7-O8 -134° | 21.21
- 5: C1-C2-C3-O4 -17°; C2-C3-O4-H13 -54°; C2-C3-O5-H14 -178°; C2-C3-C6-B7 71°; C3-C6-B7-O8 110° | 29.59

18
C=CC(O)(O)CB(O)O conformer 1, 0.00 kJ/mol
C 0.119 1.161 2.358
C 0.425 0.465 1.267
C -0.053 0.794 -0.121
O 1.081 0.958 -0.981
O -0.764 1.999 -0.056
C -0.875 -0.332 -0.730
B -0.115 -1.707 -0.937
O -0.836 -2.858 -0.841
O 1.210 -1.779 -1.232
H -0.524 2.026 2.303
H 0.507 0.871 3.323
H 1.069 -0.405 1.325
H 1.616 1.663 -0.603
H -1.176 2.134 -0.913
H -1.207 0.004 -1.719
H -1.769 -0.476 -0.124
H -0.291 -3.626 -1.028
H 1.584 -0.891 -1.288

18
C=CC(O)(O)CB(O)O conformer 2, 0.41 kJ/mol
C 1.914 0.935 0.734
C 1.011 1.177 -0.211
C 0.249 0.114 -0.957
O 0.304 0.505 -2.309
O 0.840 -1.169 -0.812
C -1.182 -0.011 -0.454
B -1.347 -0.575 1.019
O -2.382 -0.105 1.768
O -0.532 -1.529 1.542
H 2.413 1.746 1.244
H 2.170 -0.073 1.030
H 0.751 2.191 -0.487
H -0.295 -0.065 -2.798
H 1.734 -1.106 -1.161
H -1.668 0.959 -0.544
H -1.711 -0.693 -1.131
H -2.421 -0.540 2.623
H 0.153 -1.761 0.904

18
C=CC(O)(O)CB(O)O conformer 3, 4.52 kJ/mol
C 1.773 -1.228 1.991
C 1.121 -0.160 1.540
C 0.016 -0.197 0.521
O -1.137 0.448 1.054
O -0.262 -1.533 0.224
C 0.360 0.613 -0.730
B -0.879 0.708 -1.703
O -1.394 1.865 -2.204
O -1.470 -0.463 -2.094
H 1.539 -2.215 1.622
H 2.550 -1.127 2.735
H 1.351 0.833 1.909
H -1.407 -0.059 1.824
H -0.853 -1.539 -0.538
H 1.198 0.120 -1.226
H 0.701 1.602 -0.419
H -0.968 2.648 -1.859
H -2.240 -0.314 -2.648

18
C=CC(O)(O)CB(O)O conformer 4, 21.21 kJ/mol
C -0.982 2.416 -0.121
C -0.885 1.136 -0.467
C -0.661 0.024 0.523
O -1.005 0.402 1.835
O -1.503 -1.034 0.094
C 0.792 -0.436 0.589
B 1.345 -1.115 -0.726
O 2.064 -2.279 -0.706
O 1.158 -0.522 -1.935
H -0.895 2.731 0.910
H -1.138 3.180 -0.869
H -0.942 0.825 -1.500
H -1.896 0.761 1.795
H -1.451 -1.717 0.768
H 1.411 0.429 0.839
H 0.866 -1.120 1.440
H 2.164 -2.648 0.170
H 1.558 -1.034 -2.641

**CCCSc1nc(Nc2nn[nH]n2)[nH]c1SCNC**

- 1: C1-C2-C3-S4 180°; C2-C3-S4-C5 72°; C3-S4-C5-N6 21°; N6-C7-N8-C9 179°; C7-N8-C9-N10 -180°; hydrogen bond N14-H···N13 2.16 Å | 0.00
- 2: C1-C2-C3-S4 -179°; C2-C3-S4-C5 68°; C3-S4-C5-N6 40°; N6-C7-N8-C9 174°; C7-N8-C9-N10 7°; hydrogen bond N14-H···N10 2.13 Å | 2.91
- 3: C1-C2-C3-S4 -64°; C2-C3-S4-C5 -175°; C3-S4-C5-N6 -1°; N6-C7-N8-C9 -178°; C7-N8-C9-N10 178°; hydrogen bond N14-H···N13 2.16 Å | 5.71
- 4: C1-C2-C3-S4 -65°; C2-C3-S4-C5 86°; C3-S4-C5-N6 42°; N6-C7-N8-C9 172°; C7-N8-C9-N10 5°; hydrogen bond N14-H···N10 2.21 Å; hydrogen bond N14-H···N18 2.21 Å | 6.47
- 5: C1-C2-C3-S4 62°; C2-C3-S4-C5 63°; C3-S4-C5-N6 53°; N6-C7-N8-C9 180°; C7-N8-C9-N10 -179°; hydrogen bond N14-H···N13 2.17 Å | 9.06

**OB(O)[C@@H]1C[C@@H](Sc2nc[nH]n2)C[C@@H]2NCN[C@@H]2C1**

- 1: H20-O1-B2-O3 -180°; O1-B2-O3-H21 -176°; O1-B2-C4-C5 174°; C5-C6-S7-C8 -73°; C6-S7-C8-N9 -2°; hydrogen bond O3-H···N9 1.93 Å | 0.00
- 2: H20-O1-B2-O3 -1°; O1-B2-O3-H21 -180°; O1-B2-C4-C5 175°; C5-C6-S7-C8 -169°; C6-S7-C8-N9 27° | 9.77
- 3: H20-O1-B2-O3 0°; O1-B2-O3-H21 -178°; O1-B2-C4-C5 24°; C5-C6-S7-C8 -56°; C6-S7-C8-N9 110° | 14.40
- 4: H20-O1-B2-O3 180°; O1-B2-O3-H21 -180°; O1-B2-C4-C5 155°; C5-C6-S7-C8 76°; C6-S7-C8-N9 -81° | 28.66
- 5: H20-O1-B2-O3 -1°; O1-B2-O3-H21 -1°; O1-B2-C4-C5 110°; C5-C6-S7-C8 81°; C6-S7-C8-N9 92° | 33.16

**OB(O)[C@@H]1C[C@@H](Sc2nc[nH]n2)C[C@H]2NCN[C@H]2C1**

- 1: H20-O1-B2-O3 -179°; O1-B2-O3-H21 180°; O1-B2-C4-C5 -6°; C5-C6-S7-C8 -70°; C6-S7-C8-N9 -7°; hydrogen bond O1-H···N9 1.91 Å | 0.00
- 2: H20-O1-B2-O3 179°; O1-B2-O3-H21 0°; O1-B2-C4-C5 123°; C5-C6-S7-C8 -166°; C6-S7-C8-N9 12° | 26.58
- 3: H20-O1-B2-O3 179°; O1-B2-O3-H21 178°; O1-B2-C4-C5 -13°; C5-C6-S7-C8 56°; C6-S7-C8-N9 31° | 34.22
- 4: H20-O1-B2-O3 -2°; O1-B2-O3-H21 1°; O1-B2-C4-C5 151°; C5-C6-S7-C8 -163°; C6-S7-C8-N9 -177° | 35.69
- 5: H20-O1-B2-O3 1°; O1-B2-O3-H21 -1°; O1-B2-C4-C5 -18°; C5-C6-S7-C8 -65°; C6-S7-C8-N9 86° | 38.60

**CO[C@@H]1CNCC[C@@]1(OC)C(=O)c1cccnn1**

- 1: C1-O2-C3-C4 -82°; C7-C8-O9-C10 -175°; C7-C8-C11-O12 -102°; C8-C11-C13-C14 158°; O2 on C3 equatorial; O9 on C8 axial; C11 on C8 equatorial | 0.00
- 2: C1-O2-C3-C4 -95°; C7-C8-O9-C10 179°; C7-C8-C11-O12 96°; C8-C11-C13-C14 -148°; O2 on C3 equatorial; O9 on C8 axial; C11 on C8 equatorial | 4.65
- 3: C1-O2-C3-C4 56°; C7-C8-O9-C10 52°; C7-C8-C11-O12 -121°; C8-C11-C13-C14 165°; O2 on C3 equatorial; O9 on C8 axial; C11 on C8 equatorial | 9.43
- 4: C1-O2-C3-C4 -156°; C7-C8-O9-C10 169°; C7-C8-C11-O12 150°; C8-C11-C13-C14 150° | 25.26
- 5: C1-O2-C3-C4 -78°; C7-C8-O9-C10 -176°; C7-C8-C11-O12 -106°; C8-C11-C13-C14 164° | 30.03